Calculated geometry (gas phase, Å, at the energy minimum)

25
C9H13NO2
H -1.829 -3.192 -0.105
C 1.181 0.650 0.345
C -0.233 0.370 0.472
O 3.453 3.065 0.755
H -3.980 -3.272 -1.381
C -2.603 -2.512 0.251
C -3.757 -2.403 -0.767
C -0.792 -0.680 -0.147
H -2.767 -0.359 0.567
H -2.323 -1.584 -2.200
H -0.817 1.047 1.083
N 1.710 1.672 0.910
H -2.836 -2.745 1.287
C -2.225 -1.045 -0.085
O 3.881 0.867 0.579
C 4.854 3.293 0.585
C 3.104 1.779 0.720
H 5.193 2.890 -0.366
H -4.672 -2.060 -0.288
H 5.412 2.822 1.390
H 4.977 4.369 0.611
H -3.563 -0.381 -1.793
C -2.997 -1.230 -1.420
H 1.785 -0.038 -0.251
H -0.157 -1.324 -0.751

Structure: COC(=O)/N=C/C=C/C1CCC1

18
C7H8O3
H -2.424 -2.096 -3.117
C -2.306 -1.684 -2.122
C -0.708 -0.420 -0.986
H -3.086 -0.959 -1.907
H -1.042 1.152 1.181
C 0.778 0.658 1.415
H -2.331 -2.470 -1.373
H 2.246 1.154 -0.179
C 0.621 0.210 -1.075
H 3.586 1.481 3.728
H 0.443 -0.359 1.637
C 1.280 0.695 -0.017
O -1.023 -1.045 -2.125
H 1.054 0.264 -2.063
O -0.289 1.566 1.620
O -1.449 -0.387 -0.025
C 2.787 1.248 3.069
C 1.864 0.993 2.339

Structure: C#C[C@@H](O)/C=C\C(=O)OC

26
C11H12O3
C 2.350 1.772 -1.684
H -0.661 -3.064 2.768
H -2.595 -1.858 3.386
C -1.474 -2.050 1.073
O 2.087 0.069 0.321
H -1.785 -4.035 1.818
C 1.122 0.238 -0.387
H 3.168 1.063 -1.572
C -2.566 -1.804 0.237
H -3.315 -0.712 -1.448
H 0.576 -1.532 1.481
C -0.286 -1.368 0.848
H -1.183 0.495 -1.839
C -1.271 -0.216 -1.032
H 2.277 2.099 -2.717
C -1.597 -3.034 2.205
H 2.712 5.023 -0.534
O 1.109 1.077 -1.435
C 2.566 4.193 -1.209
C -0.179 -0.456 -0.202
H 2.619 2.715 0.286
O -2.699 -2.754 3.056
C -2.465 -0.894 -0.807
H 2.467 4.421 -2.263
H -3.496 -2.326 0.418
C 2.519 2.938 -0.768

Structure: C=CCOC(=O)c1cccc(CO)c1

30
C11H16N2O
H -1.957 2.869 0.707
N -3.490 2.402 -1.410
H -4.269 1.999 -1.903
C 2.197 -0.812 -0.051
C -1.067 0.936 0.965
C -0.053 -1.360 1.207
H 2.462 1.338 0.108
C 1.773 -1.839 -1.094
C -0.976 -0.382 0.518
H -3.786 3.171 -0.832
H 0.765 -1.640 -1.459
H -0.122 -2.330 0.715
H -3.204 -0.164 -2.044
H -0.461 1.251 1.806
H 3.318 0.128 3.228
N 1.809 -0.531 2.366
H 3.227 -1.016 0.241
C -1.908 1.849 0.347
O 3.136 -0.054 2.304
H -1.714 -1.775 -0.935
H 1.140 0.853 -0.964
C -2.691 1.466 -0.745
C 1.377 -0.890 1.214
H 1.803 -2.855 -0.699
C 2.149 0.605 -0.633
H 2.448 -1.792 -1.948
H 2.818 0.674 -1.491
H -0.355 -1.494 2.246
C -1.761 -0.757 -0.569
C -2.607 0.150 -1.197

Structure: CC(C)/C(Cc1ccc(N)cc1)=N\O

21
C8H10N2O
H 3.125 0.173 0.226
C -1.135 1.290 1.000
H 1.371 1.294 1.421
C -2.470 1.063 0.740
H -3.225 1.682 1.216
H 2.523 -1.543 -1.463
H 0.430 -2.388 -0.579
H 2.145 -1.106 0.951
C -0.608 -0.525 -0.461
C 0.389 -1.441 -1.123
N 1.173 0.741 0.604
C 2.135 -0.278 0.231
H -1.423 2.733 2.220
C -0.162 0.489 0.390
H 1.800 0.016 -1.857
H -2.342 -1.429 -1.328
C -1.980 -0.655 -0.660
C 1.779 -0.812 -1.147
O -0.673 2.269 1.842
N -2.910 0.104 -0.086
H 0.058 -1.676 -2.135

Structure: Oc1cncc2c1NCCC2